Computed acidities (gas phase, 298.15 K, ±0.02 eV)

C=CC(OC#N)C(C)=O

ion formed: atom, deprotonation enthalpy (eV)
C=C[C-](OC#N)C(C)=O: C, 14.605
C=CC(OC#N)C([CH2-])=O: C, 15.137

Cc1nnoc1C=NO

Cc1nnoc1C=N[O-]: O, 14.702